# Bond dissociation enthalpies of CSC(C)CCN(C)C (calculated, isolated molecules, 298.15 K, ±2 kJ/mol)

bond: radicals formed; bond dissociation enthalpy (kJ/mol)
C-S: [CH3] (methyl radical) + CC([S])CCN(C)C; 292
C-S: C[S] + C[CH]CCN(C)C; 302
C-N: C[N]CCC(C)SC + [CH3] (methyl radical); 327
C-N: [CH2]CC(C)SC + C[N]C; 333
C-C: [CH2]C(C)SC + [CH2]N(C)C; 335
C-C: C[CH]SC + [CH2]CN(C)C; 343
C-C: CS[CH]CCN(C)C + [CH3] (methyl radical); 345
C-H: CSC(C)C[CH]N(C)C + [H] (hydrogen atom); 384
C-H: CS[C](C)CCN(C)C + [H] (hydrogen atom); 387
C-H: [CH2]SC(C)CCN(C)C + [H] (hydrogen atom); 387
C-H: [CH2]N(C)CCC(C)SC + [H] (hydrogen atom); 389
C-H: CSC(C)[CH]CN(C)C + [H] (hydrogen atom); 407
C-H: [CH2]C(CCN(C)C)SC + [H] (hydrogen atom); 420